Calculated forces (±0.009 eV/Å), one bond to hydrogen stretched or pressed. Atoms in the order of the SMILES, hydrogens last

molecule	bond	relaxed length (Å)	length (Å)	force on H, away from its neighbour (eV/Å)	energy above the relaxed shape (eV)
O=CC[C@@H](O)C[C@@H]1CO1	C3–H11	1.10	1.31	-3.84	0.52